**Bond dissociation enthalpy by substituent (computed, isolated molecules, 298.15 K, from a machine-learned potential, ±0.03 eV)**

substituent: molecule, product, bond dissociation enthalpy (eV)
- hydroxy: Cc1cccc(OCO)c1, Cc1[c]ccc(OCO)c1 + [H], 4.920
- ethynyl: C#CCOc1cccc(C)c1, C#CCOc1cc[c]c(C)c1 + [H], 4.920
- hydroxymethyl: Cc1cccc(OCCO)c1, Cc1[c]ccc(OCCO)c1 + [H], 4.921
- benzyl: Cc1cccc(OCCc2ccccc2)c1, Cc1[c]ccc(OCCc2ccccc2)c1 + [H], 4.921
- chloro: Cc1cccc(OCCl)c1, Cc1[c]ccc(OCCl)c1 + [H], 4.924

- tert-butyl: CCC(O)CC(C)(C)C, CC[CH]CC(C)(C)C + [OH], 4.063
- methyl: CCC(O)CC, CC[CH]CC + [OH], 4.146
- methylsulfonyl: CCC(O)CS(C)(=O)=O, CC[CH]CS(C)(=O)=O + [OH], 4.154
- nitro: CCC(O)C[N+](=O)[O-], CC[CH]C[N+](=O)[O-] + [OH], 4.187
- phenyl: CCC(O)Cc1ccccc1, CC[CH]Cc1ccccc1 + [OH], 4.227

- acetyl: CC(=O)C(Br)CCc1ccc(C(F)(F)F)cc1, CC(=O)[CH]CCc1ccc(C(F)(F)F)cc1 + [Br], 2.704
- amino: NC(Br)CCc1ccc(C(F)(F)F)cc1, N[CH]CCc1ccc(C(F)(F)F)cc1 + [Br], 3.020
- fluoro: FC(Br)CCc1ccc(C(F)(F)F)cc1, F[CH]CCc1ccc(C(F)(F)F)cc1 + [Br], 3.077
- cyanomethyl: N#CCC(Br)CCc1ccc(C(F)(F)F)cc1, N#CC[CH]CCc1ccc(C(F)(F)F)cc1 + [Br], 3.128
- H: FC(F)(F)c1ccc(CCCBr)cc1, [CH2]CCc1ccc(C(F)(F)F)cc1 + [Br], 3.132